# Bond dissociation enthalpies (calculated, gas phase, 298.15 K, ±1.8 kJ/mol)

## COC(C)(F)OC

bond: radicals formed, bond dissociation enthalpy (kJ/mol)
- C-F: CO[C](C)OC + fluorine atom ([F]), 513.1
- C-H: [CH2]C(F)(OC)OC + hydrogen atom ([H]), 438.2
- C-H: [CH2]OC(C)(F)OC + hydrogen atom ([H]), 407.5
- C-O: methoxy radical (C[O]) + CO[C](C)F, 398.6
- C-C: CO[C](F)OC + methyl radical ([CH3]), 393.7
- C-O: methyl radical ([CH3]) + COC(C)([O])F, 370.3

## NNc1ccnc(Oc2ccccc2)c1

- C-H: NNc1[c]cnc(Oc2ccccc2)c1 + hydrogen atom ([H]), 482.0
- C-H: NNc1[c]c(Oc2ccccc2)ncc1 + hydrogen atom ([H]), 481.3
- C-H: NNc1ccnc(Oc2[c]cccc2)c1 + hydrogen atom ([H]), 474.0
- C-H: NNc1ccnc(Oc2cc[c]cc2)c1 + hydrogen atom ([H]), 473.8
- C-H: NNc1ccnc(Oc2c[c]ccc2)c1 + hydrogen atom ([H]), 471.2
- C-H: NNc1c[c]nc(Oc2ccccc2)c1 + hydrogen atom ([H]), 452.8
- C-O: NNc1ccnc([O])c1 + phenyl radical ([c]1ccccc1), 366.9
- C-N: [NH]N + [c]1ccnc(Oc2ccccc2)c1, 363.5
- N-H: [NH]Nc1ccnc(Oc2ccccc2)c1 + hydrogen atom ([H]), 341.9
- C-O: NNc1c[c]ncc1 + phenoxy radical ([O]c1ccccc1), 340.3
- N-H: N[N]c1ccnc(Oc2ccccc2)c1 + hydrogen atom ([H]), 327.7
- N-N: amino radical ([NH2]) + [NH]c1ccnc(Oc2ccccc2)c1, 251.8

## NC1C=C1

- C-H: NC1[C]=C1 + hydrogen atom ([H]), 427.7
- C-H: N[C]1C=C1 + hydrogen atom ([H]), 406.6
- N-H: [NH]C1C=C1 + hydrogen atom ([H]), 398.5
- C-N: amino radical ([NH2]) + [CH]1C=C1, 372.6